Computed positions (Å), relaxed molecules. Atoms in the order of the SMILES, hydrogens last

atom  x (Å)   y (Å)   z (Å)
C1    -3.098  0.584   -0.932
C2    -1.819  0.879   -0.665
C3    -0.875  -0.110  -0.192
C4    0.415   0.154   0.077
C5    1.313   -0.911  0.547
O6    0.991   -2.067  0.726
C7    2.758   -0.501  0.820
F8    3.301   0.010   -0.313
F9    2.777   0.482   1.755
H10   -3.476  -0.421  -0.800
H11   -3.786  1.336   -1.286
H12   -1.454  1.889   -0.802
H13   -1.230  -1.125  -0.050
H14   0.827   1.146   -0.047
H15   3.356   -1.341  1.164

SMILES: C=C/C=C/C(=O)C(F)F

---

atom  x (Å)   y (Å)   z (Å)
C1    3.977   -1.614  -2.178
O2    2.938   -1.166  -1.293
C3    1.782   -1.842  -1.405
O4    1.628   -2.779  -2.139
C5    0.704   -1.311  -0.487
C6    0.665   0.217   -0.272
N7    1.766   0.624   0.591
C8    0.732   0.876   -1.602
N9    0.816   1.385   -2.637
C10   -0.658  0.558   0.405
C11   -1.758  1.005   -0.322
C12   -2.969  1.252   0.313
C13   -3.055  1.041   1.678
N14   -4.331  1.303   2.358
O15   -4.381  1.105   3.562
O16   -5.262  1.702   1.675
C17   -1.977  0.594   2.428
C18   -0.774  0.354   1.782
H19   3.648   -1.522  -3.209
H20   4.224   -2.651  -1.967
H21   4.822   -0.966  -1.983
H22   0.831   -1.767  0.496
H23   -0.243  -1.649  -0.898
H24   1.741   1.626   0.732
H25   2.644   0.387   0.151
H26   -1.675  1.175   -1.386
H27   -3.831  1.605   -0.230
H28   -2.091  0.445   3.490
H29   0.085   0.018   2.342

SMILES: COC(=O)C[C@@](N)(C#N)c1ccc([N+](=O)[O-])cc1

---

atom  x (Å)   y (Å)   z (Å)
C1    1.275   -0.760  3.383
S2    0.788   0.238   1.981
O3    2.024   0.745   1.367
N4    0.319   -1.129  1.049
C5    -0.226  -0.939  -0.218
S6    -1.398  -1.985  -0.771
N7    0.309   0.077   -0.899
C8    -0.118  0.455   -2.232
C9    -1.213  1.511   -2.224
O10   -2.318  1.154   -1.424
H11   2.017   -1.479  3.044
H12   1.707   -0.071  4.105
H13   0.400   -1.246  3.812
H14   -0.171  -1.856  1.554
H15   1.093   0.562   -0.479
H16   -0.468  -0.446  -2.733
H17   0.750   0.836   -2.770
H18   -1.512  1.688   -3.262
H19   -0.830  2.449   -1.821
H20   -2.428  0.197   -1.459

SMILES: C[S@@](=O)NC(=S)NCCO

---

atom  x (Å)   y (Å)   z (Å)
O1    -0.565  2.087   -1.015
C2    -0.569  1.165   -0.025
C3    0.102   0.014   -0.090
O4    0.858   -0.234  -1.219
C5    0.157   -0.982  0.996
F6    -0.293  -2.218  0.510
H7    -0.037  1.727   -1.737
H8    -1.144  1.449   0.841
H9    0.791   -1.170  -1.425
H10   -0.479  -0.689  1.827
H11   1.178   -1.149  1.340

SMILES: O/C=C(\O)CF

---

atom  x (Å)   y (Å)   z (Å)
Cl1   0.020   -2.832  -4.283
C2    -0.191  -2.022  -2.766
C3    0.658   -0.975  -2.426
C4    0.485   -0.331  -1.209
C5    -0.527  -0.723  -0.331
C6    -0.699  -0.005  0.997
C7    0.523   -0.181  1.849
C8    1.313   0.823   2.231
C9    1.043   2.234   1.860
Br10  2.520   2.855   0.665
C11   -0.243  2.450   1.152
C12   -1.028  1.440   0.772
C13   -1.363  -1.774  -0.694
C14   -1.203  -2.430  -1.912
H15   1.440   -0.673  -3.107
H16   1.143   0.486   -0.938
H17   -1.545  -0.478  1.505
H18   0.771   -1.196  2.136
H19   2.197   0.633   2.825
H20   1.161   2.908   2.705
H21   -0.521  3.472   0.940
H22   -1.952  1.650   0.246
H23   -2.151  -2.089  -0.022
H24   -1.851  -3.245  -2.194

SMILES: Clc1ccc([C@H]2C=C[C@@H](Br)C=C2)cc1

---

atom  x (Å)   y (Å)   z (Å)
C1    -3.236  -0.584  -0.213
O2    -1.885  -0.514  -0.607
C3    -1.047  -1.247  0.265
B4    0.463   -1.197  -0.133
C5    0.983   -0.392  -1.341
P6    1.586   1.280   -0.753
C7    2.954   0.806   0.384
C8    0.310   1.769   0.482
H9    -3.377  -0.160  0.787
H10   -3.817  -0.013  -0.930
H11   -3.590  -1.620  -0.204
H12   -1.356  -2.306  0.296
H13   -1.166  -0.891  1.302
H14   1.213   -1.785  0.590
H15   0.217   -0.177  -2.086
H16   1.856   -0.825  -1.831
H17   3.745   0.320   -0.187
H18   3.368   1.718   0.815
H19   2.644   0.144   1.192
H20   0.539   2.778   0.825
H21   0.261   1.113   1.351
H22   -0.666  1.783   -0.003

SMILES: COCBCP(C)C